Electron affinities of radicals (computed, gas phase, 298.15 K, ±3 kJ/mol)

radical	anion	electron affinity (kJ/mol)
[CH2]C(=O)Nc1ccc2ccc(C(C)(C)C)nc2c1	[CH2-]C(=O)Nc1ccc2ccc(C(C)(C)C)nc2c1	207
[CH2]C(=O)Nc1ccc2ccc(Br)nc2c1	[CH2-]C(=O)Nc1ccc2ccc(Br)nc2c1	225
[CH2]C(=O)Nc1ccc2ccc(C(F)(F)F)nc2c1	[CH2-]C(=O)Nc1ccc2ccc(C(F)(F)F)nc2c1	232
[CH2]C(=O)Nc1ccc2ccc(C(F)(F)F)cc2n1	[CH2-]C(=O)Nc1ccc2ccc(C(F)(F)F)cc2n1	234
[CH2]C(=O)Nc1ccc2ccc(C#N)nc2c1	[CH2-]C(=O)Nc1ccc2ccc(C#N)nc2c1	239
[CH2]C(=O)Nc1ccc2ccc(C(=O)O)nc2c1	[CH2-]C(=O)Nc1ccc2ccc(C(=O)O)nc2c1	243
CC(=O)[N]c1ccc2ccc(C(C)(C)C)nc2c1	CC(=O)[N-]c1ccc2ccc(C(C)(C)C)nc2c1	274
CC(=O)[N]c1ccc2ccc(Br)nc2c1	CC(=O)[N-]c1ccc2ccc(Br)nc2c1	298
CC(=O)[N]c1ccc2ccc(C(F)(F)F)nc2c1	CC(=O)[N-]c1ccc2ccc(C(F)(F)F)nc2c1	305
CC(=O)[N]c1ccc2ccc(C#N)nc2c1	CC(=O)[N-]c1ccc2ccc(C#N)nc2c1	314
CC(=O)[N]c1ccc2ccc(C(=O)O)nc2c1	CC(=O)[N-]c1ccc2ccc(C(=O)O)nc2c1	320
CC(=O)[N]c1ccc2ccc(C(F)(F)F)cc2n1	CC(=O)[N-]c1ccc2ccc(C(F)(F)F)cc2n1	325
CC(=O)Nc1ccc2ccc(C([O])=O)nc2c1	CC(=O)Nc1ccc2ccc(C(=O)[O-])nc2c1	356